**Bond lengths and angles (calculated, gas phase, atoms numbered as in the SMILES, hydrogens last)**

CP(C)[C@@H]1CCCNC1:

bond: length (Å)
C1-P2: 1.839
P2-C3: 1.839
P2-C4: 1.851
C4-C5: 1.531
C5-C6: 1.526
C6-C7: 1.525
C7-N8: 1.459
N8-C9: 1.459
C9-C4: 1.533

angle: value (degrees)
C1-P2-C3: 98.1
C1-P2-C4: 99.9
C3-P2-C4: 99.6
P2-C4-C5: 110.7
P2-C4-C9: 110.6
C5-C4-C9: 109.5
C4-C5-C6: 111.1
C5-C6-C7: 110.5
C6-C7-N8: 113.5
C7-N8-C9: 111.7
N8-C9-C4: 114.5

CP(C)[C@@H]1CCCN[C@@]1(CCCC1CCNCC1)[Si](C)(C)C:

bond: length (Å)
C1-P2: 1.838
P2-C3: 1.840
P2-C4: 1.865
C4-C5: 1.533
C5-C6: 1.524
C6-C7: 1.517
C7-N8: 1.458
N8-C9: 1.479
C9-C10: 1.546
C10-C11: 1.526
C11-C12: 1.535
C12-C13: 1.531
C13-C14: 1.527
C14-C15: 1.527
C15-N16: 1.459
N16-C17: 1.459
C17-C18: 1.528
C9-Si19: 1.928
Si19-C20: 1.871
Si19-C21: 1.878
Si19-C22: 1.872
C9-C4: 1.552
C18-C13: 1.528

angle: value (degrees)
C1-P2-C3: 98.6
C1-P2-C4: 99.3
C3-P2-C4: 104.0
P2-C4-C5: 114.8
P2-C4-C9: 112.5
C5-C4-C9: 112.2
C4-C5-C6: 111.0
C5-C6-C7: 109.6
C6-C7-N8: 109.0
C7-N8-C9: 115.2
N8-C9-C10: 114.2
N8-C9-Si19: 104.1
N8-C9-C4: 106.2
C10-C9-Si19: 111.7

CP(C)[C@@H]1CCCN[C@H]1NC(=O)c1cccc2nc[nH]c12:

bond: length (Å)
C1-P2: 1.838
P2-C3: 1.836
P2-C4: 1.863
C4-C5: 1.530
C5-C6: 1.524
C6-C7: 1.522
C7-N8: 1.465
N8-C9: 1.454
C9-N10: 1.460
N10-C11: 1.354
C11=O12: 1.232
C11-C13: 1.484
C13:C14: 1.393
C14:C15: 1.402
C15:C16: 1.388
C16:C17: 1.394
C17:N18: 1.386
N18:C19: 1.307
C19:N20: 1.366
N20:C21: 1.368
C9-C4: 1.540
C21:C13: 1.397
C21:C17: 1.405

angle: value (degrees)
C1-P2-C3: 98.6
C1-P2-C4: 98.5
C3-P2-C4: 100.1
P2-C4-C5: 113.5
P2-C4-C9: 107.8
C5-C4-C9: 110.5
C4-C5-C6: 111.5
C5-C6-C7: 109.1
C6-C7-N8: 113.9
C7-N8-C9: 114.6
N8-C9-N10: 106.6
N8-C9-C4: 114.8
N10-C9-C4: 110.9
C9-N10-C11: 120.6

CP(C)[C@@H]1CCCOC1:

bond: length (Å)
C1-P2: 1.838
P2-C3: 1.839
P2-C4: 1.852
C4-C5: 1.530
C5-C6: 1.526
C6-C7: 1.517
C7-O8: 1.416
O8-C9: 1.416
C9-C4: 1.525

angle: value (degrees)
C1-P2-C3: 98.4
C1-P2-C4: 99.0
C3-P2-C4: 99.7
P2-C4-C5: 111.1
P2-C4-C9: 110.5
C5-C4-C9: 108.9
C4-C5-C6: 110.4
C5-C6-C7: 110.1
C6-C7-O8: 111.3
C7-O8-C9: 111.3
O8-C9-C4: 112.1

CP(C)[C@@H]1CCCOCC[C@@H]1NC(=O)c1cnoc1N:

bond: length (Å)
C1-P2: 1.837
P2-C3: 1.839
P2-C4: 1.862
C4-C5: 1.551
C5-C6: 1.529
C6-C7: 1.517
C7-O8: 1.412
O8-C9: 1.422
C9-C10: 1.513
C10-C11: 1.531
C11-N12: 1.462
N12-C13: 1.359
C13=O14: 1.233
C13-C15: 1.457
C15:C16: 1.419
C16:N17: 1.304
N17:O18: 1.425
O18:C19: 1.329
C19-N20: 1.343
C11-C4: 1.535
C19:C15: 1.376

angle: value (degrees)
C1-P2-C3: 98.2
C1-P2-C4: 101.4
C3-P2-C4: 98.4
P2-C4-C5: 107.3
P2-C4-C11: 109.9
C5-C4-C11: 115.8
C4-C5-C6: 115.0
C5-C6-C7: 113.3
C6-C7-O8: 112.0
C7-O8-C9: 116.3
O8-C9-C10: 110.2
C9-C10-C11: 117.2
C10-C11-N12: 111.5
C10-C11-C4: 115.8

CP(C)[C@@H]1CCCS[C@@H]1/C=N/O:

bond: length (Å)
C1-P2: 1.840
P2-C3: 1.837
P2-C4: 1.865
C4-C5: 1.532
C5-C6: 1.525
C6-C7: 1.519
C7-S8: 1.808
S8-C9: 1.823
C9-C10: 1.494
C10=N11: 1.274
N11-O12: 1.402
C9-C4: 1.536

angle: value (degrees)
C1-P2-C3: 98.4
C1-P2-C4: 98.5
C3-P2-C4: 100.0
P2-C4-C5: 109.2
P2-C4-C9: 110.7
C5-C4-C9: 113.1
C4-C5-C6: 113.5
C5-C6-C7: 112.0
C6-C7-S8: 112.3
C7-S8-C9: 99.7
S8-C9-C10: 110.5
S8-C9-C4: 112.0
C10-C9-C4: 113.8
C9-C10-N11: 118.4